Reaction thermochemistry (calculated, gas phase, 298.15 K, ±0.7 kcal/mol)

reaction	ΔH (kcal/mol)	ΔG (kcal/mol)
CSc1cccc(NC(C)=O)c1 + hydrogen peroxide, OO ⇌ CC(=O)Nc1cccc(S(C)=O)c1 + water, O	-50.7	-49.3
CSc1cccc(NC(C)=O)c1 + nitric acid, O[N+](=O)[O-] ⇌ CSc1cc(NC(C)=O)ccc1[N+](=O)[O-] + water, O	-24.7	-23.4
CSc1cccc(NC(C)=O)c1 + methane, C ⇌ ethane, CC + CSc1cccc(NC=O)c1	8.6	8.4
CSc1cccc(NC(C)=O)c1 + water, O ⇌ acetic acid, CC(=O)O + CSc1cccc(N)c1	2.9	1.2
CSc1cccc(NC(C)=O)c1 + chlorine, ClCl ⇌ CSc1cccc(NC(=O)CCl)c1 + hydrogen chloride, Cl	-27.0	-25.8
CSc1cccc(NC(C)=O)c1 + chlorine, ClCl ⇌ CC(=O)Nc1cccc(SCCl)c1 + hydrogen chloride, Cl	-26.0	-25.4
CSc1cccc(NC(C)=O)c1 + chlorine, ClCl ⇌ CSc1cc(Cl)cc(NC(C)=O)c1 + hydrogen chloride, Cl	-29.2	-28.7
CSc1cccc(NC(C)=O)c1 + nitric acid, O[N+](=O)[O-] ⇌ CSc1ccc([N+](=O)[O-])c(NC(C)=O)c1 + water, O	-32.0	-30.1
FC(F)n1ccnc1 + chlorine, ClCl ⇌ FC(F)n1cncc1Cl + hydrogen chloride, Cl	-25.2	-24.6
FC(F)n1ccnc1 + nitric acid, O[N+](=O)[O-] ⇌ O=[N+]([O-])c1cn(C(F)F)cn1 + water, O	-26.3	-24.9
FC(F)n1ccnc1 + nitric acid, O[N+](=O)[O-] ⇌ O=[N+]([O-])c1cncn1C(F)F + water, O	-24.4	-22.7
FC(F)n1ccnc1 + chlorine, ClCl ⇌ FC(F)n1cnc(Cl)c1 + hydrogen chloride, Cl	-26.9	-26.4
FC(F)n1ccnc1 + chlorine, ClCl ⇌ FC(F)(Cl)n1ccnc1 + hydrogen chloride, Cl	-26.3	-25.4